# Electron affinities of radicals, calculated (isolated molecules, 298.15 K, from a machine-learned potential, ±0.5 kcal/mol)

radical: anion; electron affinity (kcal/mol)
- COC(=O)[C]1CC(C)CO1: COC(=O)[C-]1CC(C)CO1; 22.0